Conformers, computed (isolated molecules, atoms numbered as in the SMILES, hydrogens last, machine-learned potential, ±0.1 kcal/mol)

**CCO[C@](C(=O)OC)(c1ncon1)S(=O)(=O)c1ccncn1**

{"conformer": "1", "shape": "C1-C2-O3-C4 -167°; C2-O3-C4-C5 77°; O3-C4-C5-O6 -13°; C4-C5-O7-C8 -178°; O3-C4-C9-N10 -46°", "relative_energy_kcal_per_mol": 0.00}
{"conformer": "2", "shape": "C1-C2-O3-C4 -170°; C2-O3-C4-C5 74°; O3-C4-C5-O6 -8°; C4-C5-O7-C8 -176°; O3-C4-C9-N10 -56°", "relative_energy_kcal_per_mol": 0.06}
{"conformer": "3", "shape": "C1-C2-O3-C4 -167°; C2-O3-C4-C5 74°; O3-C4-C5-O6 1°; C4-C5-O7-C8 -175°; O3-C4-C9-N10 -70°", "relative_energy_kcal_per_mol": 0.95}
{"conformer": "4", "shape": "C1-C2-O3-C4 169°; C2-O3-C4-C5 154°; O3-C4-C5-O6 2°; C4-C5-O7-C8 -175°; O3-C4-C9-N10 -90°", "relative_energy_kcal_per_mol": 1.31}
{"conformer": "5", "shape": "C1-C2-O3-C4 138°; C2-O3-C4-C5 -50°; O3-C4-C5-O6 -26°; C4-C5-O7-C8 176°; O3-C4-C9-N10 -26°", "relative_energy_kcal_per_mol": 1.40}

**CCO[C@H](C(=O)c1ccc(N(C)C)c(NC)c1)c1c[nH]cn1**

{"conformer": "1", "shape": "C1-C2-O3-C4 -179°; C2-O3-C4-C5 -71°; O3-C4-C5-O6 -16°; C4-C5-C7-C8 -173°; C9-C10-N11-C12 -107°", "relative_energy_kcal_per_mol": 0.00}
{"conformer": "2", "shape": "C1-C2-O3-C4 177°; C2-O3-C4-C5 -157°; O3-C4-C5-O6 134°; C4-C5-C7-C8 -2°; C9-C10-N11-C12 107°", "relative_energy_kcal_per_mol": 1.80}
{"conformer": "3", "shape": "C1-C2-O3-C4 67°; C2-O3-C4-C5 -90°; O3-C4-C5-O6 -22°; C4-C5-C7-C8 6°; C9-C10-N11-C12 107°", "relative_energy_kcal_per_mol": 2.19}
{"conformer": "4", "shape": "C1-C2-O3-C4 74°; C2-O3-C4-C5 -171°; O3-C4-C5-O6 140°; C4-C5-C7-C8 -12°; C9-C10-N11-C12 108°", "relative_energy_kcal_per_mol": 3.11}
{"conformer": "5", "shape": "C1-C2-O3-C4 -179°; C2-O3-C4-C5 -73°; O3-C4-C5-O6 -7°; C4-C5-C7-C8 -6°; C9-C10-N11-C12 21°", "relative_energy_kcal_per_mol": 3.15}

**CCO[C@H](C(=O)c1nnc(COC)c(CO)n1)c1nnon1**

{"conformer": "1", "shape": "C1-C2-O3-C4 -180°; C2-O3-C4-C5 -80°; O3-C4-C5-O6 4°; C4-C5-C7-N8 -11°; N9-C10-C11-O12 126°; hydrogen bond O16-H···N17 2.07 Å", "relative_energy_kcal_per_mol": 0.00}
{"conformer": "2", "shape": "C1-C2-O3-C4 -166°; C2-O3-C4-C5 74°; O3-C4-C5-O6 -5°; C4-C5-C7-N8 -13°; N9-C10-C11-O12 -126°; hydrogen bond O16-H···N17 2.04 Å", "relative_energy_kcal_per_mol": 0.09}
{"conformer": "3", "shape": "C1-C2-O3-C4 177°; C2-O3-C4-C5 -79°; O3-C4-C5-O6 0°; C4-C5-C7-N8 -11°; N9-C10-C11-O12 -114°; hydrogen bond O16-H···O12 1.91 Å", "relative_energy_kcal_per_mol": 0.19}
{"conformer": "4", "shape": "C1-C2-O3-C4 178°; C2-O3-C4-C5 -79°; O3-C4-C5-O6 2°; C4-C5-C7-N8 -8°; N9-C10-C11-O12 -115°; hydrogen bond O16-H···N17 2.03 Å", "relative_energy_kcal_per_mol": 0.26}
{"conformer": "5", "shape": "C1-C2-O3-C4 178°; C2-O3-C4-C5 -169°; O3-C4-C5-O6 -2°; C4-C5-C7-N8 178°; N9-C10-C11-O12 -126°", "relative_energy_kcal_per_mol": 2.51}

**CCO[C@H](C(=O)n1nccn1)C(C)(C)C**

{"conformer": "1", "shape": "C1-C2-O3-C4 -180°; C2-O3-C4-C5 -71°; O3-C4-C5-O6 -36°; C4-C5-N7-N8 169°; O3-C4-C12-C13 53°", "relative_energy_kcal_per_mol": 0.00}
{"conformer": "2", "shape": "C1-C2-O3-C4 -78°; C2-O3-C4-C5 -72°; O3-C4-C5-O6 -37°; C4-C5-N7-N8 -13°; O3-C4-C12-C13 -66°", "relative_energy_kcal_per_mol": 1.16}
{"conformer": "3", "shape": "C1-C2-O3-C4 67°; C2-O3-C4-C5 -90°; O3-C4-C5-O6 -39°; C4-C5-N7-N8 168°; O3-C4-C12-C13 -67°", "relative_energy_kcal_per_mol": 1.18}